**Geometry, computed (isolated molecules, Å, at the energy minimum)**

C#C[C@]1(P(C)C)NCCO[C@@H]2OCCC[C@H]21, C12H20NO2P:

Rotational constants (GHz): 0.668, 0.428, 0.345

36
C#C[C@]1(P(C)C)NCCO[C@@H]2OCCC[C@H]21 C12H20NO2P
C -3.1561 -0.3502 -0.0288
C -1.9737 -0.3850 -0.2711
C -0.5375 -0.3711 -0.5496
P -0.1593 0.6966 -2.0769
C -1.1732 -0.2033 -3.3153
C -1.2593 2.1566 -1.9041
N -0.1237 -1.7154 -0.9797
C 0.1398 -2.6957 0.0687
C 1.5528 -2.6436 0.6321
O 1.8424 -1.5082 1.4168
C 1.6812 -0.2710 0.7453
O 2.4685 0.6685 1.4032
C 1.8814 1.0891 2.6324
C 0.6466 1.9574 2.3673
C 0.0750 1.6309 0.9872
C 0.1954 0.1341 0.7273
H -4.1965 -0.3455 0.1838
H -0.7441 -1.1767 -3.5347
H -2.1984 -0.3365 -2.9686
H -1.1758 0.3909 -4.2293
H -2.2452 1.8773 -1.5310
H -0.8254 2.9183 -1.2635
H -1.3679 2.5775 -2.9042
H 0.6909 -1.6407 -1.5794
H -0.0087 -3.6922 -0.3542
H -0.5985 -2.5721 0.8616
H 1.7235 -3.5006 1.2827
H 2.2632 -2.7062 -0.2047
H 2.0911 -0.3409 -0.2675
H 2.6584 1.6377 3.1571
H 1.6273 0.2086 3.2249
H -0.1021 1.7637 3.1374
H 0.9011 3.0153 2.4189
H 0.6422 2.1701 0.2272
H -0.9655 1.9475 0.9178
H -0.2699 -0.3851 1.5707

C#C[C@]1(S(=O)(=O)[C@H]2CCOCO2)CSC[C@@H]2C[C@H](F)SC[C@H]21, C14H19FO4S3:

Rotational constants (GHz): 0.470, 0.147, 0.132

41
C#C[C@]1(S(=O)(=O)[C@H]2CCOCO2)CSC[C@@H]2C[C@H](F)SC[C@H]21 C14H19FO4S3
C 2.1705 -1.1662 2.1142
C 1.2506 -0.8815 1.3898
C 0.1229 -0.5512 0.5271
S 0.6989 0.7571 -0.6288
O 1.8914 0.3147 -1.2930
O -0.4342 1.1801 -1.4005
C 1.2680 2.1254 0.4025
C 1.8581 3.1885 -0.5139
C 2.1995 4.3944 0.3475
O 1.0635 4.8023 1.0979
C 0.6158 3.7620 1.9014
O 0.1930 2.6423 1.1464
C -1.0676 0.0157 1.3449
S -2.1023 -1.2917 2.0155
C -2.7545 -1.9126 0.4382
C -1.7822 -1.6984 -0.7317
C -2.1176 -2.6476 -1.8935
C -1.4760 -4.0147 -1.7903
F -1.8681 -4.6161 -0.5890
S 0.3132 -3.9498 -1.9056
C 0.6065 -2.2332 -1.4060
C -0.3224 -1.8278 -0.2680
H 2.9779 -1.4312 2.7511
H 2.0334 1.6964 1.0608
H 2.7437 2.8047 -1.0169
H 1.1125 3.4669 -1.2588
H 2.4923 5.2450 -0.2608
H 3.0201 4.1526 1.0339
H -0.2537 4.1110 2.4461
H 1.4144 3.4435 2.5868
H -1.6634 0.6771 0.7197
H -0.6999 0.5941 2.1856
H -3.7059 -1.4281 0.2193
H -2.9321 -2.9736 0.5946
H -1.9224 -0.6870 -1.1131
H -1.7960 -2.2087 -2.8387
H -3.2006 -2.7742 -1.9496
H -1.8183 -4.6792 -2.5807
H 1.6487 -2.1992 -1.0962
H 0.4973 -1.5797 -2.2693
H -0.2750 -2.6221 0.4809

C#C[C@]1(S(=O)(=O)[C@H]2CCOCO2)CSC[C@@H]2C[C@@H](F)SC[C@H]21, C14H19FO4S3:

Rotational constants (GHz): 0.426, 0.159, 0.148

41
C#C[C@]1(S(=O)(=O)[C@H]2CCOCO2)CSC[C@@H]2C[C@@H](F)SC[C@H]21 C14H19FO4S3
C -3.4306 0.7619 0.7727
C -2.3245 0.5539 0.3414
C -0.9844 0.3774 -0.2164
S 0.0093 -0.4244 1.1140
O -0.8232 -1.4121 1.7409
O 1.2853 -0.8101 0.5850
C 0.2653 0.8527 2.3812
C 0.8584 0.1573 3.6084
C 1.6026 1.2107 4.4118
O 2.6398 1.8234 3.6477
C 2.4419 1.7027 2.2672
O 1.0811 1.9022 1.9285
C -0.4714 1.7838 -0.5944
S 1.1553 1.8267 -1.3454
C 0.7339 0.7648 -2.7343
C 0.2165 -0.6120 -2.3276
C -0.0351 -1.3831 -3.6289
C -0.5416 -2.7985 -3.4642
F 0.4457 -3.5507 -2.8372
S -2.0817 -2.8915 -2.5585
C -1.5522 -1.9481 -1.1152
C -1.0650 -0.5454 -1.4776
H -4.4074 0.9229 1.1579
H -0.7227 1.2657 2.5897
H 0.0668 -0.2960 4.1989
H 1.5434 -0.6360 3.3081
H 0.9052 1.9852 4.7415
H 2.0687 0.7700 5.2902
H 2.7653 0.7283 1.8976
H 3.0001 2.4979 1.7858
H -1.2016 2.1917 -1.2971
H -0.4450 2.4337 0.2750
H -0.0065 1.2750 -3.3577
H 1.6446 0.6574 -3.3234
H 0.9908 -1.1207 -1.7531
H -0.7604 -0.8433 -4.2427
H 0.9018 -1.4279 -4.1892
H -0.7323 -3.2589 -4.4333
H -0.7752 -2.5126 -0.6032
H -2.4176 -1.9037 -0.4564
H -1.8437 -0.0703 -2.0876

C#C[C@]1(S(=O)(=O)N(CNN)c2ccc[nH]2)CC[C@H]1COC, C13H20N4O3S:

Rotational constants (GHz): 0.410, 0.258, 0.229

41
C#C[C@]1(S(=O)(=O)N(CNN)c2ccc[nH]2)CC[C@H]1COC C13H20N4O3S
C -2.2990 1.2454 1.9186
C -1.2052 0.9800 1.4875
C 0.1236 0.6701 0.9924
S 0.0773 0.6935 -0.8100
O -0.4790 1.9167 -1.2861
O 1.3690 0.2626 -1.2681
N -1.0383 -0.4645 -1.1523
C -2.1297 -0.1080 -2.1143
N -3.2421 0.5927 -1.5583
N -3.8916 -0.0634 -0.4783
C -0.7006 -1.8155 -0.9470
C -1.3881 -2.7999 -0.2752
C -0.6369 -3.9976 -0.4102
C 0.4838 -3.6995 -1.1476
N 0.4241 -2.3786 -1.4930
C 0.7277 -0.6089 1.6426
C 1.3973 0.2976 2.6947
C 1.2174 1.5094 1.7514
C 2.4821 1.8330 0.9972
O 2.1938 2.8372 0.0606
C 3.2370 3.0067 -0.8723
H -3.2768 1.4748 2.2645
H -2.4603 -1.0670 -2.5086
H -1.7184 0.4993 -2.9168
H -2.9560 1.5078 -1.2387
H -4.4722 -0.7922 -0.8717
H -3.2020 -0.4946 0.1321
H -2.3223 -2.6719 0.2437
H -0.8876 -4.9635 -0.0089
H 1.3119 -4.3148 -1.4491
H 1.1489 -1.8342 -1.9286
H 1.4548 -1.0658 0.9746
H 0.0108 -1.3538 1.9720
H 2.4230 0.0559 2.9663
H 0.7961 0.3900 3.5955
H 0.8117 2.4194 2.1862
H 3.2323 2.1801 1.7210
H 2.8817 0.9439 0.4982
H 2.9327 3.7959 -1.5530
H 3.4014 2.0849 -1.4363
H 4.1678 3.2969 -0.3748

C#C[C@]1(S(=O)(=O)N(CNN)c2ccc[nH]2)CC[C@@H]1COC, C13H20N4O3S:

Rotational constants (GHz): 0.431, 0.251, 0.219

41
C#C[C@]1(S(=O)(=O)N(CNN)c2ccc[nH]2)CC[C@@H]1COC C13H20N4O3S
C 2.6034 0.7759 0.7771
C 1.5391 0.2931 1.0746
C 0.2477 -0.2729 1.4090
S -0.9856 1.0321 1.2710
O -2.2685 0.3944 1.2945
O -0.6810 2.0559 2.2156
N -0.7940 1.6865 -0.2235
C 0.0817 2.8645 -0.4426
N -0.5688 3.9048 -1.1812
N -1.7695 4.3862 -0.5889
C -1.0220 0.8452 -1.3308
C -0.1685 0.4052 -2.3168
C -0.9344 -0.4274 -3.1779
C -2.2146 -0.4707 -2.6814
N -2.2647 0.3320 -1.5743
C 0.0770 -0.9961 2.7777
C -0.6651 -2.1476 2.0689
C -0.2106 -1.5974 0.6966
C 0.9207 -2.3521 0.0463
O 1.8871 -2.6781 1.0213
C 3.0723 -3.1610 0.4350
H 3.5500 1.1967 0.5420
H 0.3656 3.2277 0.5398
H 0.9700 2.5531 -0.9894
H -0.7978 3.5879 -2.1135
H -1.5082 5.0822 0.0961
H -2.2364 3.6319 -0.0913
H 0.8760 0.6493 -2.4046
H -0.5858 -0.9327 -4.0612
H -3.0882 -0.9914 -3.0286
H -3.0253 0.4112 -0.9214
H 1.0513 -1.2935 3.1533
H -0.4634 -0.4345 3.5357
H -1.7421 -2.0881 2.1928
H -0.3107 -3.1464 2.3062
H -1.0011 -1.4566 -0.0376
H 1.3694 -1.7371 -0.7429
H 0.5291 -3.2664 -0.4172
H 3.7574 -3.4069 1.2410
H 2.8817 -4.0581 -0.1622
H 3.5267 -2.4006 -0.2073

C#C[C@]1(S(C)(=O)=O)[C@H](CCO)CC[C@H](OC)[C@H](C)[C@@H]1SC, C15H26O4S2:

Rotational constants (GHz): 0.319, 0.255, 0.191

47
C#C[C@]1(S(C)(=O)=O)[C@H](CCO)CC[C@H](OC)[C@H](C)[C@@H]1SC C15H26O4S2
C -1.2851 2.7712 -1.3439
C -0.8981 1.9169 -0.5861
C -0.3970 0.8613 0.2873
S -0.9889 1.2057 2.0820
C -2.3041 2.3768 1.9729
O 0.0670 1.8471 2.8215
O -1.5082 -0.0203 2.6209
C 1.1662 0.9161 0.3165
C 1.6830 2.3481 0.5709
C 3.0070 2.3466 1.3217
O 2.9462 1.6590 2.5566
C 1.8173 0.4739 -1.0030
C 2.0160 -1.0132 -1.2701
C 0.8734 -1.9211 -0.8678
O 1.1078 -3.1572 -1.5303
C 0.5745 -4.2691 -0.8483
C -0.5207 -1.3834 -1.2013
C -0.6646 -0.8533 -2.6229
C -1.0584 -0.5080 -0.0566
S -2.8631 -0.2650 -0.2629
C -3.4311 -1.7125 0.6475
H -1.6380 3.5185 -2.0114
H -1.9155 3.3111 1.5815
H -3.0917 1.9708 1.3473
H -2.6305 2.4932 3.0047
H 1.5024 0.2738 1.1351
H 0.9723 2.9514 1.1270
H 1.8267 2.8457 -0.3912
H 3.3263 3.3825 1.4720
H 3.7832 1.8500 0.7366
H 2.0711 1.8032 2.9322
H 1.2689 0.9509 -1.8152
H 2.8080 0.9299 -1.0222
H 2.9135 -1.3642 -0.7590
H 2.1897 -1.1604 -2.3375
H 0.9143 -2.0978 0.2163
H 0.8095 -5.1489 -1.4405
H 1.0235 -4.3715 0.1439
H -0.5120 -4.2051 -0.7346
H -1.1767 -2.2586 -1.1453
H -0.2747 -1.5954 -3.3188
H -0.1386 0.0818 -2.7906
H -1.7154 -0.6873 -2.8524
H -0.9629 -1.1081 0.8478
H -3.1180 -1.6415 1.6863
H -3.0574 -2.6298 0.1960
H -4.5170 -1.7136 0.5877